## Reaction enthalpies from bond strengths, calculated (gas phase, 298.15 K, bond dissociation enthalpies in kJ/mol, ±2 kJ/mol)

C#CCC(O)CC(C)(C)C + ammonia, N -> CC(C)(C)N + C#CCC(C)O; broken C-C in C#CCC(O)CC(C)(C)C 360.5, N-H in ammonia, N 448.6; formed C-N in CC(C)(C)N 359.0, C-H in C#CCC(C)O 430.8; ΔH 809.1 - 789.8 = 19.3 kJ/mol